# Calculated geometry and vibrations of C[C@H](NO)c1cnc[nH]1, C5H9N3O (gas phase, Å, at the energy minimum)

18
C5H9N3O
N 0.27 2.06 -1.93
C 0.26 0.40 -0.39
H 0.48 1.74 1.22
H 1.17 -1.08 0.83
C 0.43 2.57 -0.74
H 0.59 -2.12 -1.37
N 0.45 1.62 0.23
O -0.41 0.13 2.39
C 0.15 0.70 -1.72
C 0.21 -0.89 0.36
H -0.14 -2.98 0.00
H -0.33 -0.36 3.21
H -1.12 -1.91 -1.01
C -0.13 -2.05 -0.56
H 0.55 3.62 -0.51
N -0.77 -0.91 1.45
H 0.01 0.02 -2.55
H -1.66 -0.57 1.07

Frequencies (harmonic, cm-1): 60, 155, 166, 200, 234, 278, 338, 364, 450, 539, 593, 644, 688, 722, 836, 854, 861, 929, 955, 1002, 1012, 1092, 1116, 1127, 1147, 1200, 1246, 1284, 1320, 1331, 1379, 1402, 1418, 1444, 1486, 1503, 1508, 1516, 1610, 3049, 3055, 3128, 3148, 3258, 3261, 3458, 3658, 3843
Zero-point energy: 94.2 kcal/mol
Entropy at 298.15 K (vibrations below 60 cm^-1 counted as 60): 380.6 J/(mol K)
Rotational constants (GHz): 2.781, 1.341, 0.949